Proton affinities of Cc1ccc(CC(=O)ON=CO)cc1 (computed, gas phase, 298.15 K, from a machine-learned potential, ±0.6 kcal/mol):

{"ion_formed": "Cc1ccc(CC(=O)O[NH+]=CO)cc1", "atom": "N", "proton_affinity_kcal_per_mol": 208.9}
{"ion_formed": "Cc1ccc(CC(=[OH+])ON=CO)cc1", "atom": "O", "proton_affinity_kcal_per_mol": 207.2}
{"ion_formed": "Cc1ccc(CC(=O)[OH+]N=CO)cc1", "atom": "O", "proton_affinity_kcal_per_mol": 186.7}